Bond dissociation enthalpy by substituent (calculated, isolated molecules, 298.15 K, machine-learned potential, ±2 kJ/mol):

substituent    molecule                product                          bond dissociation enthalpy (kJ/mol)
bromo          CN(C)N1CC(Br)CC1=O      CN(C)N1[CH]C(Br)CC1=O + [H]      369
mercapto       CN(C)N1CC(S)CC1=O       CN(C)N1[CH]C(S)CC1=O + [H]       382
carboxy        CN(C)N1CC(C(=O)O)CC1=O  CN(C)N1[CH]C(C(=O)O)CC1=O + [H]  388
H              CN(C)N1CCCC1=O          CN(C)N1[CH]CCC1=O + [H]          389
hydroxymethyl  CN(C)N1CC(CO)CC1=O      CN(C)N1[CH]C(CO)CC1=O + [H]      390

substituent      molecule          product                   bond dissociation enthalpy (kJ/mol)
hydroxy          NCC1=CC1O         NCC1=[C]C1O + [H]         434
isopropenyl      C=C(C)C1C=C1CN    C=C(C)C1[C]=C1CN + [H]    442
ethyl            CCC1C=C1CN        CCC1[C]=C1CN + [H]        449
H                NCC1=CC1          NCC1=[C]C1 + [H]          455
trifluoromethyl  NCC1=CC1C(F)(F)F  NCC1=[C]C1C(F)(F)F + [H]  466

substituent     molecule           product                     bond dissociation enthalpy (kJ/mol)
aminomethyl     C=C(CN)C1CC1       C=C(CN)C1[CH]C1 + [H]       455
acetoxy         C=C(OC(C)=O)C1CC1  C=C(OC(C)=O)C1[CH]C1 + [H]  456
oxiranyl        C=C(C1CC1)C1CO1    C=C(C1[CH]C1)C1CO1 + [H]    456
carboxymethyl   C=C(CC(=O)O)C1CC1  C=C(CC(=O)O)C1[CH]C1 + [H]  456
methylsulfinyl  C=C(C1CC1)S(C)=O   C=C(C1[CH]C1)S(C)=O + [H]   457